**Computed geometry (isolated molecules, Å, at the energy minimum)**

OB(O)c1c(C[C@H]2CC[C@@H]3CCC[C@@H]3C2)ccc2ccccc12, C20H25BO2

Rotational constants (GHz): 0.534, 0.130, 0.118

48
OB(O)c1c(C[C@H]2CC[C@@H]3CCC[C@@H]3C2)ccc2ccccc12
C -3.759 -2.366 -2.902
C 3.117 0.319 1.996
H -0.159 -0.173 1.644
C 0.291 0.668 1.104
C -3.071 -1.479 -0.702
O 0.562 1.801 -2.631
H 3.709 1.054 1.444
C -0.824 1.373 0.323
C -1.558 0.542 -1.963
H 0.847 -0.638 3.567
H 0.927 -0.567 -0.550
H 1.819 0.929 -0.380
H -4.330 -3.135 -2.398
O -1.454 2.672 -3.406
H -2.391 -0.622 1.117
C -2.362 -0.574 0.035
C -2.272 -0.379 -4.171
H -2.933 -1.264 -5.990
C -3.724 -2.308 -4.271
H 0.147 1.972 2.821
H 2.598 1.820 3.422
C 0.912 1.625 2.120
H 3.362 -0.948 5.056
C 1.372 0.106 0.186
B -0.794 1.711 -2.688
H 1.988 -1.458 1.521
C -2.968 -1.303 -4.910
H -2.404 2.552 -3.391
C 1.703 -0.061 3.918
H 0.879 2.567 -3.116
H 1.413 0.387 4.868
H 3.202 -1.039 0.330
H -1.521 1.818 1.039
H -3.659 -2.247 -0.216
H -1.690 0.378 -4.680
C -3.048 -1.426 -2.117
C 2.444 -0.615 0.992
H 2.688 -2.007 3.840
H -0.384 2.194 -0.246
C 2.082 1.017 2.888
C 2.948 -0.970 4.050
C -2.293 -0.406 -2.751
H -4.267 -3.031 -4.862
C 3.963 -0.443 3.015
H 1.265 2.509 1.578
H 4.551 -1.241 2.560
C -1.588 0.443 -0.584
H 4.661 0.246 3.495

NCC(=O)C[C@H](O)S, C4H9NO2S

Rotational constants (GHz): 2.708, 1.060, 0.917

17
NCC(=O)C[C@H](O)S
O 0.984 -0.392 1.185
H -0.894 -0.328 3.163
C 0.918 -0.075 -1.717
H -2.077 -0.788 1.114
H -0.631 1.195 2.710
H 0.843 -0.387 -2.755
H 1.562 2.109 -2.357
C -1.365 0.034 1.231
S 0.498 1.717 -1.650
H 0.090 -1.877 -0.931
H -1.126 -0.640 -1.288
H -1.767 0.855 0.631
C -0.068 -0.391 0.577
N -1.284 0.428 2.616
H 2.229 -0.303 -0.341
C -0.130 -0.809 -0.879
O 2.219 -0.347 -1.308

C=C[C@H](CC)O/C=C/C(F)(F)F, C8H11F3O

Rotational constants (GHz): 1.517, 0.446, 0.388

23
C=C[C@H](CC)O/C=C/C(F)(F)F
C 2.820 0.070 2.021
H -2.361 -0.644 -1.650
F 2.861 1.199 2.739
H 0.231 1.032 -2.277
C -3.025 -0.037 0.315
C 0.887 -0.964 -2.288
H 1.463 -0.872 -3.196
H 0.847 1.846 1.725
H 1.639 -0.852 0.450
C -2.128 0.116 -0.904
C 0.754 0.986 1.078
H 0.878 -1.932 -1.803
H -0.481 -0.962 -0.040
H -4.074 0.045 0.036
C -0.653 -0.017 -0.566
F 2.807 -0.950 2.897
C 1.665 0.011 1.094
O -0.356 1.068 0.330
H -2.878 -1.009 0.785
F 3.987 -0.021 1.363
C 0.211 0.066 -1.786
H -2.283 1.088 -1.376
H -2.809 0.732 1.054